A relaxed molecule: calculated positions (Å); atoms in no particular order

22
C11H9BrS
C -2.58 -0.42 1.03
C -0.44 -1.39 -0.04
C 1.31 1.19 -2.20
C -2.99 0.41 2.11
C 1.99 -0.87 -0.47
H -1.14 -1.77 -0.78
C -1.22 -0.58 0.95
Br -1.97 1.97 4.32
H 3.43 1.50 -2.42
H 1.05 2.00 -2.87
H 0.00 -2.26 0.45
S -0.43 0.29 2.21
C -1.93 0.86 2.83
H 4.03 -0.34 -0.88
H -0.72 0.67 -1.77
H -3.26 -0.89 0.33
C 2.66 0.92 -1.95
C 0.32 0.44 -1.59
C 0.65 -0.60 -0.72
H 2.26 -1.68 0.20
H -4.01 0.66 2.34
C 2.99 -0.12 -1.08

Bonds of each atom but hydrogen, with their lengths:
C1: C4 1.42, C7 1.37, H16 1.08
C2: H6 1.09, C7 1.50, H11 1.09, C19 1.51
C3: H10 1.08, C17 1.40, C18 1.38
C4: C1 1.42, C13 1.36, H21 1.08
C5: C19 1.39, H20 1.09, C22 1.39
C7: C1 1.37, C2 1.50, S12 1.72
Br8: C13 1.86
S12: C7 1.72, C13 1.72
C13: C4 1.36, Br8 1.86, S12 1.72
C17: C3 1.40, H9 1.07, C22 1.40
C18: C3 1.38, H15 1.08, C19 1.40
C19: C2 1.51, C5 1.39, C18 1.40
C22: C5 1.39, H14 1.08, C17 1.40

Aromatic bonds: C1:C4, C1:C7, C3:C17, C3:C18, C4:C13, C5:C19, C5:C22, C7:S12, S12:C13, C17:C22, C18:C19

SMILES: Brc1ccc(Cc2ccccc2)s1

Atoms in the order of the SMILES: Br8, C13, C4, C1, C7, C2, C19, C5, C22, C17, C3, C18, S12